Proton affinities, computed (isolated molecules, 298.15 K, ±0.02 eV)

COC(O)CC(C)C

| ion formed | atom | proton affinity (eV) |
| --- | --- | --- |
| C[OH+]C(O)CC(C)C | O | 8.510 |

COC(O)CC1CC1

| ion formed | atom | proton affinity (eV) |
| --- | --- | --- |
| C[OH+]C(O)CC1CC1 | O | 8.632 |

COC(O)CCC#N

| ion formed | atom | proton affinity (eV) |
| --- | --- | --- |
| C[OH+]C(O)CCC#N | O | 8.505 |
| COC(O)CCC#[NH+] | N | 8.468 |
| COC([OH2+])CCC#N | O | 8.335 |

COC(O)CCl

| ion formed | atom | proton affinity (eV) |
| --- | --- | --- |
| C[OH+]C(O)CCl | O | 8.220 |